Isomers of C15H20N2S, computed (gas phase, 298.15 K, ±0.3 kcal/mol)

isomer: relative enthalpy (kcal/mol)
- C(=N/[C@@H]1CCC[C@H]2CCSC[C@@H]21)/c1cccnc1: 1.2
- C(=N/[C@@H]1CCC[C@H]2CCSC[C@H]21)/c1cccnc1: 7.4
- C(=N/[C@@H]1CCC[C@@H]2CCSC[C@@H]21)/c1cccnc1: 5.9
- C(=N/[C@@H]1CCC[C@@H]2CCSC[C@H]21)/c1cccnc1: 0.0